# Tautomers (computed, isolated molecules, 298.15 K, from a machine-learned potential, ±0.4 kcal/mol)

tautomer A: tautomer B, ΔH (A to B) (kcal/mol), ΔG (A to B) (kcal/mol)
O=C(CCl)COO: OOC=C(O)CCl, 9.2, 8.7
O=C(CCl)COO: OOCC(O)=CCl, 7.2, 7.0
O=C(CCl)C[N+](=O)[O-]: [O-][N+](O)=C=C(O)CCl, 45.0, 44.4
O=C(CCl)C[N+](=O)[O-]: O=[N+]([O-])CC(O)=CCl, 4.9, 5.2
O=C(CCl)C[N+](=O)[O-]: [O-][N+](O)=CC(O)=CCl, 11.8, 12.6
O=C(CCl)C[N+](=O)[O-]: O=C(C=[N+]([O-])O)CCl, 2.8, 3.9
O=C(CF)CC1CC1: OC(=CF)CC1CC1, 9.0, 9.8
O=C(CF)CC1CC1: OC(=CC1CC1)CF, 8.1, 8.4
O=C(CF)CCl: OC(=CCl)CF, 5.0, 5.5
O=C(CF)CCl: OC(=CF)CCl, 7.2, 7.7